Reaction enthalpies from bond strengths, computed (isolated molecules, 298.15 K, bond dissociation enthalpies in kJ/mol, from a machine-learned potential, ±2 kJ/mol):

CC#CCC(=O)OC(C)C + N -> CN + CC#CCC(=O)OCC
Broken: C-C in CC#CCC(=O)OC(C)C 375.9, N-H in N 448.6
Formed: C-N in CN 352.4, C-H in CC#CCC(=O)OCC 409.7
ΔH = 824.5 - 762.1 = 62.4 kJ/mol

CCCC=NCCl + CCl -> CCCCC=NCCl + Cl
Broken: C-H in CCCC=NCCl 424.3, C-Cl in CCl 349.7
Formed: C-C in CCCCC=NCCl 362.2, H-Cl in Cl 431.1
ΔH = 774.0 - 793.3 = -19.3 kJ/mol